Bonds broken and formed (calculated, isolated molecules, 298.15 K, bond dissociation enthalpies in kJ/mol, from a machine-learned potential, ±2 kJ/mol)

NCc1nccnn1 + ClCl -> ClCc1nccnn1 + NCl
Broken: C-N in NCc1nccnn1 318, Cl-Cl in ClCl 242
Formed: C-Cl in ClCc1nccnn1 301, N-Cl in NCl 256
ΔH = 560 - 557 = 3 kJ/mol

NCc1nnn[nH]1 + [H][H] -> Cc1nnn[nH]1 + N
Broken: C-N in NCc1nnn[nH]1 329, H-H in [H][H] 435
Formed: C-H in Cc1nnn[nH]1 393, N-H in N 449
ΔH = 764 - 842 = -78 kJ/mol

NCc1nnon1 + CCl -> Cc1nnon1 + NCCl
Broken: C-C in NCc1nnon1 456, C-Cl in CCl 350
Formed: C-C in Cc1nnon1 493, C-Cl in NCCl 343
ΔH = 806 - 836 = -30 kJ/mol